**Electron affinities of radicals (computed, gas phase, 298.15 K, ±0.02 eV)**

{"radical": "C[C](C(=O)O)C(F)(F)F", "anion": "C[C-](C(=O)O)C(F)(F)F", "electron_affinity_ev": 2.475}
{"radical": "CC(C([O])=O)C(F)(F)F", "anion": "CC(C(=O)[O-])C(F)(F)F", "electron_affinity_ev": 3.884}
{"radical": "C[C](C(=O)O)C1CCC1", "anion": "C[C-](C(=O)O)C1CCC1", "electron_affinity_ev": 1.563}
{"radical": "CC(C([O])=O)C1CCC1", "anion": "CC(C(=O)[O-])C1CCC1", "electron_affinity_ev": 3.407}
{"radical": "C[C](C(=O)O)C1CO1", "anion": "C[C-](C(=O)O)C1CO1", "electron_affinity_ev": 1.886}
{"radical": "CC(C([O])=O)C1CO1", "anion": "CC(C(=O)[O-])C1CO1", "electron_affinity_ev": 3.628}
{"radical": "C[C](C(=O)O)S(C)=O", "anion": "C[C-](C(=O)O)S(C)=O", "electron_affinity_ev": 2.538}
{"radical": "CC(C([O])=O)S(C)=O", "anion": "CC(C(=O)[O-])S(C)=O", "electron_affinity_ev": 4.080}
{"radical": "[CH2]S(=O)C(C)C(=O)O", "anion": "[CH2-]S(=O)C(C)C(=O)O", "electron_affinity_ev": 2.630}
{"radical": "CC(C([O])=O)[N+](=O)[O-]", "anion": "CC(C(=O)[O-])[N+](=O)[O-]", "electron_affinity_ev": 4.276}
{"radical": "CC(C)C[CH]C(=O)O", "anion": "CC(C)C[CH-]C(=O)O", "electron_affinity_ev": 1.730}
{"radical": "CC(C)CCC([O])=O", "anion": "CC(C)CCC(=O)[O-]", "electron_affinity_ev": 3.386}